Computed deprotonation enthalpies of CS(=O)(=O)C(O)(O)Cc1ccco1 (isolated molecules, 298.15 K, from a machine-learned potential, ±2 kJ/mol):

| ion formed | atom | deprotonation enthalpy (kJ/mol) |
| --- | --- | --- |
| [CH2-]S(=O)(=O)C(O)(O)Cc1ccco1 | C | 1470 |